Computed proton affinities (isolated molecules, 298.15 K, from a machine-learned potential, ±0.4 kcal/mol)

**NCC1CC1C(N)=O**

ion formed: atom; proton affinity (kcal/mol)
- NC(=O)C1CC1C[NH3+]: N; 234.6

**O=C(O)C1CC1**

- OC(=[OH+])C1CC1: O; 195.6

**O=C(O)C1CC1F**

- OC(=[OH+])C1CC1F: O; 193.4

**O=C(O)CC1CC1**

- OC(=[OH+])CC1CC1: O; 197.2

**O=C(O)CC1CC1S**

- OC(=[OH+])CC1CC1S: O; 201.7
- O=C(O)CC1CC1[SH2+]: S; 196.1

**O=CC1CC1**

- [OH+]=CC1CC1: O; 196.6

**O=CC1CC1CCl**

- [OH+]=CC1CC1CCl: O; 196.4

**OB(O)C1CC1**

- OB([OH2+])C1CC1: O; 183.3

**OB(O)C1CC1CCl**

- OB([OH2+])C1CC1CCl: O; 190.2

**OCC1CC1**

- [OH2+]CC1CC1: O; 190.0

**OCC1CC1S**

- OCC1CC1[SH2+]: S; 197.4
- [OH2+]CC1CC1S: O; 197.1

**OCCC1CC1C(F)F**

- [OH2+]CCC1CC1C(F)F: O; 196.6